Conformers, computed (isolated molecules, atoms numbered as in the SMILES, hydrogens last, machine-learned potential, ±0.1 kcal/mol)

**COC(=O)C[C@@H](F)C(=O)O**

conformer: shape | relative energy (kcal/mol)
1: C1-O2-C3-O4 -1°; O2-C3-C5-C6 172°; C3-C5-C6-F7 -65°; C5-C6-C8-O9 55°; C6-C8-O10-H17 11° | 0.00
2: C1-O2-C3-O4 1°; O2-C3-C5-C6 -154°; C3-C5-C6-F7 70°; C5-C6-C8-O9 55°; C6-C8-O10-H17 1° | 0.25
3: C1-O2-C3-O4 -1°; O2-C3-C5-C6 165°; C3-C5-C6-F7 -66°; C5-C6-C8-O9 47°; C6-C8-O10-H17 -179° | 0.30
4: C1-O2-C3-O4 1°; O2-C3-C5-C6 -153°; C3-C5-C6-F7 72°; C5-C6-C8-O9 50°; C6-C8-O10-H17 -179° | 0.42
5: C1-O2-C3-O4 1°; O2-C3-C5-C6 157°; C3-C5-C6-F7 171°; C5-C6-C8-O9 6°; C6-C8-O10-H17 180° | 0.54

**N#CCCBC1CC1**

1: C2-C3-C4-B5 -65°; C3-C4-B5-C6 -1°; C4-B5-C6-C7 142° | 0.00
2: C2-C3-C4-B5 64°; C3-C4-B5-C6 -165°; C4-B5-C6-C7 -148° | 0.49
3: C2-C3-C4-B5 -66°; C3-C4-B5-C6 138°; C4-B5-C6-C7 -52° | 0.85
4: C2-C3-C4-B5 176°; C3-C4-B5-C6 156°; C4-B5-C6-C7 24° | 1.18